# Reaction energies (calculated, gas phase, 298.15 K, machine-learned potential, ±0.7 kcal/mol)

reaction: type | reaction enthalpy (kcal/mol)
CSCNC(=O)CC(=O)O + hydrogen peroxide, OO = CS(=O)CNC(=O)CC(=O)O + water, O: oxidation of the sulfur atom with hydrogen peroxide | -52.2
CC(C)(C)c1cnc(F)cn1 + chlorine, ClCl = CC(C)(C)c1ncc(F)nc1Cl + hydrogen chloride, Cl: chlorination of the aromatic ring | -25.7
FC(F)(F)c1ccc2nc[nH]c2c1 + nitric acid, O[N+](=O)[O-] = O=[N+]([O-])c1cc(C(F)(F)F)cc2[nH]cnc12 + water, O: nitration of the aromatic ring with nitric acid | -23.6
Oc1ccc(-c2ccccc2)cn1 + chlorine, ClCl = Oc1ccc(-c2ccc(Cl)cc2)cn1 + hydrogen chloride, Cl: chlorination of the aromatic ring | -29.3
O=[N+]([O-])c1ccc(Cl)nn1 + chlorine, ClCl = O=[N+]([O-])c1nnc(Cl)cc1Cl + hydrogen chloride, Cl: chlorination of the aromatic ring | -23.0